## Calculated reaction enthalpies from bond strengths (gas phase, 298.15 K, bond dissociation enthalpies in kJ/mol, from a machine-learned potential, ±2 kJ/mol)

NC(=O)c1cccc(C(=O)OCS)c1 + chloromethane, CCl → Cc1cccc(C(=O)OCS)c1 + NC(=O)Cl; broken C-C in NC(=O)c1cccc(C(=O)OCS)c1 422.1, C-Cl in chloromethane, CCl 349.7; formed C-C in Cc1cccc(C(=O)OCS)c1 434.0, C-Cl in NC(=O)Cl 353.2; ΔH 771.8 - 787.2 = -15.4 kJ/mol

CCC1CCN(C(N)=O)C1 + chloromethane, CCl → CCC1CCN(C(C)=O)C1 + NCl; broken C-N in CCC1CCN(C(N)=O)C1 402.8, C-Cl in chloromethane, CCl 349.7; formed C-C in CCC1CCN(C(C)=O)C1 366.1, N-Cl in NCl 256.4; ΔH 752.5 - 622.5 = 130.0 kJ/mol

CSc1ccc(F)cc1 + hydrogen, [H][H] → fluorobenzene, Fc1ccccc1 + methanethiol, CS; broken C-S in CSc1ccc(F)cc1 359.3, H-H in hydrogen, [H][H] 435.4; formed C-H in fluorobenzene, Fc1ccccc1 475.6, S-H in methanethiol, CS 360.3; ΔH 794.7 - 835.9 = -41.2 kJ/mol